Reaction enthalpies from bond strengths (computed, gas phase, 298.15 K, bond dissociation enthalpies in kJ/mol, ±2 kJ/mol):

C#CCCC(CC)OC(C)=O + O → C#CCCC(CO)OC(C)=O + C
Broken: C-C in C#CCCC(CC)OC(C)=O 378, O-H in O 496
Formed: C-O in C#CCCC(CO)OC(C)=O 400, C-H in C 438
ΔH = 874 - 838 = 36 kJ/mol